## Bonds broken and formed (calculated, isolated molecules, 298.15 K, bond dissociation enthalpies in kJ/mol, from a machine-learned potential, ±2 kJ/mol)

CC(=O)Nc1ncc(Cc2ccccc2)cn1 + hydrogen fluoride, F → fluoromethylbenzene, FCc1ccccc1 + CC(=O)Nc1ncccn1
Broken: C-C in CC(=O)Nc1ncc(Cc2ccccc2)cn1 392.5, F-H in hydrogen fluoride, F 570.3
Formed: C-F in fluoromethylbenzene, FCc1ccccc1 414.0, C-H in CC(=O)Nc1ncccn1 485.2
ΔH = 962.8 - 899.2 = 63.6 kJ/mol

CC(=O)Nc1ncc(F)cn1 + chlorine, ClCl → O=C(CCl)Nc1ncc(F)cn1 + hydrogen chloride, Cl
Broken: C-H in CC(=O)Nc1ncc(F)cn1 410.3, Cl-Cl in chlorine, ClCl 242.0
Formed: C-Cl in O=C(CCl)Nc1ncc(F)cn1 320.5, H-Cl in hydrogen chloride, Cl 431.1
ΔH = 652.3 - 751.6 = -99.3 kJ/mol

CC(=O)Nc1ncc(O)cn1 + hydrogen sulfide, S → CC(=O)S + Nc1ncc(O)cn1
Broken: C-N in CC(=O)Nc1ncc(O)cn1 369.4, S-H in hydrogen sulfide, S 380.5
Formed: C-S in CC(=O)S 310.1, N-H in Nc1ncc(O)cn1 417.7
ΔH = 749.9 - 727.8 = 22.1 kJ/mol

CC(=O)Nc1ncc(OC(C)=O)cn1 + hydrogen fluoride, F → CC(=O)Nc1ncc(F)cn1 + acetic acid, CC(=O)O
Broken: C-O in CC(=O)Nc1ncc(OC(C)=O)cn1 420.1, F-H in hydrogen fluoride, F 570.3
Formed: C-F in CC(=O)Nc1ncc(F)cn1 522.8, O-H in acetic acid, CC(=O)O 457.3
ΔH = 990.4 - 980.1 = 10.3 kJ/mol